Calculated positions (Å), molecules relaxed and distorted. Atoms in the order of the SMILES, hydrogens last

# [SiH3]CC1CCC1

0.23 eV higher:
Si1: at (-2.27, 1.14, -0.37)
C2: at (-0.80, 0.84, 0.70)
C3: at (-0.02, -0.38, 0.28)
C4: at (1.35, -0.69, 0.99)
C5: at (1.92, -1.14, -0.40)
C6: at (0.78, -0.35, -1.01)
H7: at (-3.19, -0.02, -0.24)
H8: at (-1.89, 1.35, -1.77)
H9: at (-3.06, 2.35, 0.11)
H10: at (-0.11, 1.73, 0.70)
H11: at (-1.13, 0.76, 1.75)
H12: at (-0.61, -1.26, 0.35)
H13: at (1.82, 0.25, 1.33)
H14: at (1.36, -1.39, 1.80)
H15: at (2.93, -0.89, -0.59)
H16: at (1.74, -2.23, -0.48)
H17: at (0.24, -0.75, -1.92)
H18: at (1.08, 0.70, -1.26)

Relaxed:
Si1: at (-2.31, 1.14, -0.35)
C2: at (-0.80, 0.85, 0.72)
C3: at (0.00, -0.37, 0.31)
C4: at (1.35, -0.67, 1.00)
C5: at (1.89, -1.15, -0.36)
C6: at (0.76, -0.34, -1.04)
H7: at (-3.20, -0.03, -0.28)
H8: at (-1.91, 1.34, -1.76)
H9: at (-3.06, 2.33, 0.10)
H10: at (-0.16, 1.74, 0.69)
H11: at (-1.13, 0.76, 1.76)
H12: at (-0.63, -1.26, 0.35)
H13: at (1.83, 0.26, 1.31)
H14: at (1.35, -1.37, 1.84)
H15: at (2.92, -0.91, -0.62)
H16: at (1.74, -2.22, -0.49)
H17: at (0.28, -0.77, -1.92)
H18: at (1.09, 0.67, -1.27)

# pyrrole (c1cc[nH]c1)

3.69 eV higher:
C1: at (-0.06, 0.36, -0.79)
C2: at (-0.51, 1.07, 0.15)
C3: at (-0.22, 0.17, 1.14)
N4: at (0.35, -0.93, 0.56)
C5: at (0.44, -0.74, -0.80)
H6: at (-0.16, 0.93, -2.06)
H7: at (-0.97, 2.03, 0.29)
H8: at (-0.38, 0.21, 2.20)
H9: at (0.66, -1.75, 1.05)
H10: at (0.87, -1.49, -1.44)

Relaxed:
C1: at (-0.09, 0.49, -1.08)
C2: at (-0.51, 1.07, 0.15)
C3: at (-0.22, 0.17, 1.14)
N4: at (0.35, -0.93, 0.56)
C5: at (0.44, -0.74, -0.80)
H6: at (-0.16, 0.93, -2.06)
H7: at (-0.97, 2.03, 0.29)
H8: at (-0.38, 0.21, 2.20)
H9: at (0.66, -1.75, 1.05)
H10: at (0.87, -1.49, -1.44)

# C=C(CC)CO/C=C\c1ccc(C(F)(F)F)cc1

7.68 eV higher:
C1: at (-2.70, 0.45, -3.46)
C2: at (-1.79, 1.09, -2.69)
C3: at (-2.18, 1.80, -1.31)
C4: at (-3.61, 2.20, -1.12)
C5: at (-0.59, 0.68, -2.75)
O6: at (0.27, 0.19, -1.60)
C7: at (-0.10, -1.06, -1.30)
C8: at (0.05, -1.81, -0.23)
C9: at (1.00, -1.31, 0.73)
C10: at (1.58, -0.13, 1.05)
C11: at (2.51, 0.22, 1.99)
C12: at (2.80, -0.65, 3.03)
C13: at (3.65, -0.35, 4.09)
F14: at (3.78, 0.88, 4.20)
F15: at (3.03, -0.73, 5.29)
F16: at (4.75, -1.00, 3.96)
C17: at (2.09, -1.84, 2.95)
C18: at (1.27, -2.23, 1.95)
H19: at (-2.39, -0.15, -4.34)
H20: at (-3.79, 0.72, -3.29)
H21: at (-1.64, 2.72, -1.43)
H22: at (-1.82, 1.31, -0.50)
H23: at (-3.82, 2.70, -0.40)
H24: at (-4.06, 1.06, -1.13)
H25: at (-3.97, 2.64, -2.05)
H26: at (-0.24, -0.08, -3.72)
H27: at (0.11, 1.60, -2.90)
H28: at (-0.88, -1.59, -2.15)
H29: at (-0.26, -2.95, -0.13)
H30: at (1.60, 0.57, -0.01)
H31: at (2.95, 1.19, 1.93)
H32: at (2.22, -2.64, 3.75)
H33: at (0.74, -3.32, 1.91)

Relaxed:
C1: at (-2.77, 0.47, -3.46)
C2: at (-1.87, 0.96, -2.61)
C3: at (-2.19, 1.80, -1.40)
C4: at (-3.67, 2.07, -1.18)
C5: at (-0.40, 0.70, -2.83)
O6: at (0.22, 0.13, -1.67)
C7: at (-0.20, -1.13, -1.38)
C8: at (0.17, -1.80, -0.28)
C9: at (1.04, -1.38, 0.81)
C10: at (1.66, -0.12, 0.88)
C11: at (2.46, 0.21, 1.96)
C12: at (2.67, -0.70, 2.99)
C13: at (3.57, -0.37, 4.14)
F14: at (3.82, 0.94, 4.23)
F15: at (3.04, -0.75, 5.31)
F16: at (4.76, -0.99, 4.04)
C17: at (2.07, -1.95, 2.94)
C18: at (1.26, -2.28, 1.87)
H19: at (-2.46, -0.13, -4.30)
H20: at (-3.82, 0.66, -3.35)
H21: at (-1.65, 2.75, -1.49)
H22: at (-1.77, 1.31, -0.52)
H23: at (-3.82, 2.68, -0.29)
H24: at (-4.23, 1.14, -1.05)
H25: at (-4.11, 2.61, -2.03)
H26: at (-0.25, 0.04, -3.69)
H27: at (0.14, 1.63, -2.99)
H28: at (-0.86, -1.58, -2.10)
H29: at (-0.24, -2.80, -0.20)
H30: at (1.50, 0.59, 0.09)
H31: at (2.93, 1.19, 2.00)
H32: at (2.22, -2.66, 3.74)
H33: at (0.79, -3.25, 1.83)

# C[S@@](=O)[C@H](O)/C=C/C(=O)C(C)(C)C

0.46 eV higher:
C1: at (-1.95, -4.68, 0.67)
S2: at (-0.78, -3.37, 1.17)
O3: at (0.45, -3.66, 0.30)
C4: at (-1.56, -2.04, 0.18)
O5: at (-1.26, -2.29, -1.13)
C6: at (-1.09, -0.74, 0.74)
C7: at (-0.32, 0.13, 0.04)
C8: at (0.15, 1.38, 0.65)
O9: at (-0.18, 1.60, 1.83)
C10: at (1.04, 2.29, -0.17)
C11: at (1.39, 3.54, 0.69)
C12: at (2.29, 1.56, -0.55)
C13: at (0.19, 2.70, -1.35)
H14: at (-2.07, -4.67, -0.36)
H15: at (-1.52, -5.65, 1.01)
H16: at (-2.86, -4.50, 1.22)
H17: at (-2.66, -2.17, 0.28)
H18: at (-0.38, -2.75, -1.12)
H19: at (-1.39, -0.50, 1.75)
H20: at (-0.02, -0.14, -1.00)
H21: at (2.01, 4.22, 0.07)
H22: at (0.50, 4.04, 1.02)
H23: at (1.99, 3.24, 1.53)
H24: at (2.91, 2.21, -1.21)
H25: at (2.88, 1.21, 0.28)
H26: at (2.07, 0.71, -1.25)
H27: at (-0.69, 3.24, -1.10)
H28: at (0.81, 3.41, -1.98)
H29: at (-0.08, 1.90, -2.00)

Relaxed:
C1: at (-1.93, -4.70, 0.68)
S2: at (-0.76, -3.42, 1.14)
O3: at (0.46, -3.66, 0.32)
C4: at (-1.58, -2.05, 0.16)
O5: at (-1.24, -2.29, -1.16)
C6: at (-1.09, -0.76, 0.72)
C7: at (-0.31, 0.09, 0.04)
C8: at (0.15, 1.36, 0.68)
O9: at (-0.16, 1.63, 1.82)
C10: at (1.02, 2.29, -0.16)
C11: at (1.40, 3.51, 0.66)
C12: at (2.28, 1.54, -0.60)
C13: at (0.22, 2.73, -1.39)
H14: at (-2.05, -4.69, -0.40)
H15: at (-1.50, -5.65, 1.01)
H16: at (-2.87, -4.52, 1.20)
H17: at (-2.65, -2.16, 0.30)
H18: at (-0.36, -2.71, -1.13)
H19: at (-1.38, -0.51, 1.73)
H20: at (-0.02, -0.14, -0.98)
H21: at (2.01, 4.18, 0.06)
H22: at (0.52, 4.05, 1.00)
H23: at (1.96, 3.23, 1.55)
H24: at (2.91, 2.22, -1.19)
H25: at (2.86, 1.21, 0.26)
H26: at (2.05, 0.67, -1.21)
H27: at (-0.69, 3.25, -1.10)
H28: at (0.82, 3.41, -1.99)
H29: at (-0.06, 1.88, -2.02)

# COC(C[C@@H]1CO1)(OC)C(F)(F)F

Relaxed:
C1: at (-1.71, -1.56, 1.31)
O2: at (-1.68, -0.36, 0.56)
C3: at (-0.41, 0.09, 0.20)
C4: at (0.39, -0.95, -0.59)
C5: at (1.71, -0.46, -1.12)
C6: at (1.88, -0.13, -2.53)
O7: at (2.35, -1.38, -2.01)
O8: at (0.38, 0.42, 1.30)
C9: at (-0.16, 1.37, 2.22)
C10: at (-0.71, 1.33, -0.67)
F11: at (0.39, 2.06, -0.86)
F12: at (-1.17, 0.97, -1.87)
F13: at (-1.63, 2.13, -0.12)
H14: at (-0.98, -1.54, 2.12)
H15: at (-1.53, -2.43, 0.68)
H16: at (-2.71, -1.63, 1.73)
H17: at (0.59, -1.77, 0.10)
H18: at (-0.22, -1.32, -1.40)
H19: at (2.37, -0.01, -0.40)
H20: at (1.03, -0.20, -3.20)
H21: at (2.66, 0.56, -2.82)
H22: at (-0.06, 2.38, 1.84)
H23: at (0.43, 1.26, 3.13)
H24: at (-1.20, 1.15, 2.43)

5.37 eV higher:
C1: at (-1.85, -1.65, 1.29)
O2: at (-1.61, -0.35, 0.57)
C3: at (-0.41, 0.05, 0.19)
C4: at (0.30, -0.96, -0.63)
C5: at (1.78, -0.52, -1.27)
C6: at (1.90, -0.31, -2.57)
O7: at (2.34, -1.36, -1.96)
O8: at (0.32, 0.46, 1.32)
C9: at (-0.27, 1.29, 2.31)
C10: at (-0.71, 1.31, -0.70)
F11: at (0.34, 1.95, -0.78)
F12: at (-1.20, 1.00, -1.92)
F13: at (-1.69, 2.04, -0.14)
H14: at (-1.04, -1.43, 2.09)
H15: at (-1.59, -2.45, 0.71)
H16: at (-2.74, -1.72, 1.68)
H17: at (0.64, -1.85, 0.09)
H18: at (-0.32, -1.39, -1.44)
H19: at (2.40, 0.02, -0.46)
H20: at (1.07, 0.00, -3.27)
H21: at (2.71, 0.58, -2.67)
H22: at (-0.11, 2.39, 1.82)
H23: at (0.47, 1.45, 3.23)
H24: at (-1.19, 1.16, 2.38)

# C#C/C(=C/C=C)C(=O)C(=C)C

Relaxed:
C1: at (-1.83, 2.34, 1.40)
C2: at (-1.16, 1.36, 1.16)
C3: at (-0.40, 0.19, 0.86)
C4: at (0.38, -0.38, 1.81)
C5: at (1.20, -1.55, 1.64)
C6: at (1.96, -2.03, 2.64)
C7: at (-0.54, -0.41, -0.51)
O8: at (-0.79, -1.59, -0.64)
C9: at (-0.35, 0.45, -1.72)
C10: at (0.27, 1.63, -1.61)
C11: at (-0.79, -0.15, -3.01)
H12: at (-2.42, 3.20, 1.62)
H13: at (0.42, 0.10, 2.78)
H14: at (1.19, -2.06, 0.68)
H15: at (2.58, -2.91, 2.51)
H16: at (1.97, -1.55, 3.60)
H17: at (0.59, 2.03, -0.66)
H18: at (0.47, 2.23, -2.49)
H19: at (-0.58, 0.53, -3.84)
H20: at (-1.86, -0.35, -2.99)
H21: at (-0.30, -1.10, -3.19)

1.46 eV higher:
C1: at (-1.86, 2.39, 1.44)
C2: at (-1.20, 1.39, 1.08)
C3: at (-0.40, 0.21, 0.84)
C4: at (0.37, -0.36, 1.72)
C5: at (1.22, -1.48, 1.63)
C6: at (1.96, -1.94, 2.62)
C7: at (-0.49, -0.45, -0.52)
O8: at (-0.82, -1.57, -0.71)
C9: at (-0.36, 0.45, -1.61)
C10: at (0.36, 1.55, -1.65)
C11: at (-0.84, -0.14, -3.05)
H12: at (-2.47, 3.19, 1.70)
H13: at (0.40, 0.05, 2.79)
H14: at (1.17, -2.00, 0.65)
H15: at (2.62, -2.96, 2.44)
H16: at (1.98, -1.55, 3.61)
H17: at (0.59, 1.99, -0.67)
H18: at (0.46, 2.20, -2.44)
H19: at (-0.55, 0.53, -3.87)
H20: at (-1.85, -0.32, -2.98)
H21: at (-0.29, -1.06, -3.16)

# N#CCc1cc(=O)cco1

0.39 eV higher:
N1: at (1.79, -3.30, -0.32)
C2: at (1.10, -2.49, -0.77)
C3: at (0.23, -1.47, -1.33)
C4: at (0.00, -0.32, -0.40)
C5: at (0.49, -0.16, 0.84)
C6: at (0.17, 1.02, 1.63)
O7: at (0.59, 1.21, 2.76)
C8: at (-0.68, 1.87, 0.89)
C9: at (-1.14, 1.70, -0.31)
O10: at (-0.81, 0.59, -1.00)
H11: at (-0.73, -1.92, -1.59)
H12: at (0.67, -1.10, -2.26)
H13: at (1.14, -0.92, 1.26)
H14: at (-1.01, 2.87, 1.43)
H15: at (-1.79, 2.34, -0.88)

Relaxed:
N1: at (1.79, -3.30, -0.32)
C2: at (1.10, -2.49, -0.77)
C3: at (0.23, -1.47, -1.33)
C4: at (0.00, -0.32, -0.40)
C5: at (0.49, -0.16, 0.84)
C6: at (0.17, 1.02, 1.63)
O7: at (0.59, 1.21, 2.76)
C8: at (-0.71, 1.96, 0.93)
C9: at (-1.14, 1.70, -0.31)
O10: at (-0.81, 0.59, -1.00)
H11: at (-0.73, -1.92, -1.59)
H12: at (0.67, -1.10, -2.26)
H13: at (1.14, -0.92, 1.26)
H14: at (-1.01, 2.87, 1.43)
H15: at (-1.79, 2.34, -0.88)